Reaction thermochemistry, calculated (isolated molecules, 298.15 K, ±0.4 to 1 kcal/mol):

{"reaction": "CSn1cccc1 + chlorine (ClCl) ⇌ CSn1cccc1Cl + hydrogen chloride (Cl)", "delta_h_kcal_per_mol": -26.7}
{"reaction": "CSn1cccc1 + nitric acid (O[N+](=O)[O-]) ⇌ CSn1ccc([N+](=O)[O-])c1 + water (O)", "delta_h_kcal_per_mol": -30.3}
{"reaction": "CSn1cccc1 + chlorine (ClCl) ⇌ CSn1ccc(Cl)c1 + hydrogen chloride (Cl)", "delta_h_kcal_per_mol": -27.2}
{"reaction": "CSn1cccc1 + nitric acid (O[N+](=O)[O-]) ⇌ CSn1cccc1[N+](=O)[O-] + water (O)", "delta_h_kcal_per_mol": -26.4}
{"reaction": "CSn1cccc1 + chlorine (ClCl) ⇌ ClCSn1cccc1 + hydrogen chloride (Cl)", "delta_h_kcal_per_mol": -26.3}
{"reaction": "CS(=O)(=O)OCCN + water (O) ⇌ CS(=O)(=O)O + ethanolamine (NCCO)", "delta_h_kcal_per_mol": 3.5}
{"reaction": "CS(=O)(=O)OCCN + methane (C) ⇌ CCOS(C)(=O)=O + methylamine (CN)", "delta_h_kcal_per_mol": 5.1}
{"reaction": "CS(=O)(=O)OCCN + chlorine (ClCl) ⇌ NCCOS(=O)(=O)CCl + hydrogen chloride (Cl)", "delta_h_kcal_per_mol": -21.6}
{"reaction": "CS(=O)(=O)OCCN + chlorine (ClCl) ⇌ CS(=O)(=O)OC(Cl)CN + hydrogen chloride (Cl)", "delta_h_kcal_per_mol": -29.2}
{"reaction": "CS(=O)(=O)OCCN + ammonia (N) ⇌ NCCN + CS(=O)(=O)O", "delta_h_kcal_per_mol": 2.1}
{"reaction": "CS(=O)(=O)OCCN + methane (C) ⇌ ethylamine (CCN) + methyl methanesulfonate (COS(C)(=O)=O)", "delta_h_kcal_per_mol": 6.6}
{"reaction": "CC(C)c1cc(Cl)cc(CN)c1 + nitric acid (O[N+](=O)[O-]) ⇌ CC(C)c1cc(CN)cc(Cl)c1[N+](=O)[O-] + water (O)", "delta_h_kcal_per_mol": -24.0}
{"reaction": "CC(C)c1cc(Cl)cc(CN)c1 + methane (C) ⇌ ethane (CC) + CCc1cc(Cl)cc(CN)c1", "delta_h_kcal_per_mol": 4.0}
{"reaction": "CC(C)c1cc(Cl)cc(CN)c1 + chlorine (ClCl) ⇌ CC(C)c1cc(Cl)cc(CN)c1Cl + hydrogen chloride (Cl)", "delta_h_kcal_per_mol": -29.4}
{"reaction": "CC(C)c1cc(Cl)cc(CN)c1 + nitric acid (O[N+](=O)[O-]) ⇌ CC(C)c1cc(Cl)cc(CN)c1[N+](=O)[O-] + water (O)", "delta_h_kcal_per_mol": -27.1}
{"reaction": "CC(C)c1cc(Cl)cc(CN)c1 + chlorine (ClCl) ⇌ CC(CCl)c1cc(Cl)cc(CN)c1 + hydrogen chloride (Cl)", "delta_h_kcal_per_mol": -28.4}
{"reaction": "CC(C)c1cc(Cl)cc(CN)c1 + chlorine (ClCl) ⇌ CC(C)c1cc(Cl)c(Cl)c(CN)c1 + hydrogen chloride (Cl)", "delta_h_kcal_per_mol": -27.3}
{"reaction": "CC(C)c1cc(Cl)cc(CN)c1 + chlorine (ClCl) ⇌ CC(C)c1cc(Cl)cc(C(N)Cl)c1 + hydrogen chloride (Cl)", "delta_h_kcal_per_mol": -34.0}
{"reaction": "CC(C)c1cc(Cl)cc(CN)c1 + methane (C) ⇌ propane (CCC) + Cc1cc(Cl)cc(CN)c1", "delta_h_kcal_per_mol": 3.9}
{"reaction": "C=CC1CS1 + hydrogen peroxide (OO) ⇌ C=CC1CS1=O + water (O)", "delta_h_kcal_per_mol": -49.0}
{"reaction": "C=CC1CS1 + hydrogen bromide (Br) ⇌ BrCCC1CS1", "delta_h_kcal_per_mol": -16.7}
{"reaction": "C=CC1CS1 + chlorine (ClCl) ⇌ C=CC1(Cl)CS1 + hydrogen chloride (Cl)", "delta_h_kcal_per_mol": -26.0}
{"reaction": "C=CC1CS1 + hydrogen ([H][H]) ⇌ CCC1CS1", "delta_h_kcal_per_mol": -30.0}
{"reaction": "C=CC1CS1 + hydrogen chloride (Cl) ⇌ CC(Cl)C1CS1", "delta_h_kcal_per_mol": -17.4}
{"reaction": "C=CC1CS1 + hydrogen chloride (Cl) ⇌ ClCCC1CS1", "delta_h_kcal_per_mol": -14.5}
{"reaction": "C=CC1CS1 + 1,3-butadiene (C=CC=C) ⇌ C1=CCC(C2CS2)CC1", "delta_h_kcal_per_mol": -39.7}
{"reaction": "C=CC1CS1 + bromine (BrBr) ⇌ BrCC(Br)C1CS1", "delta_h_kcal_per_mol": -28.0}
{"reaction": "CC#Cc1ccc(N)cc1 + chlorine (ClCl) ⇌ Nc1ccc(C#CCCl)cc1 + hydrogen chloride (Cl)", "delta_h_kcal_per_mol": -24.3}
{"reaction": "CC#Cc1ccc(N)cc1 + chlorine (ClCl) ⇌ CC#Cc1ccc(N)cc1Cl + hydrogen chloride (Cl)", "delta_h_kcal_per_mol": -29.0}
{"reaction": "CC#Cc1ccc(N)cc1 + hydrogen ([H][H]) ⇌ CC=Cc1ccc(N)cc1", "delta_h_kcal_per_mol": -38.5}
{"reaction": "CC#Cc1ccc(N)cc1 + methane (C) ⇌ (4-aminophenyl)acetylene (C#Cc1ccc(N)cc1) + ethane (CC)", "delta_h_kcal_per_mol": 6.9}
{"reaction": "CC#Cc1ccc(N)cc1 + chlorine (ClCl) ⇌ CC#Cc1ccc(N)c(Cl)c1 + hydrogen chloride (Cl)", "delta_h_kcal_per_mol": -30.4}
{"reaction": "CC#Cc1ccc(N)cc1 + nitric acid (O[N+](=O)[O-]) ⇌ CC#Cc1ccc(N)cc1[N+](=O)[O-] + water (O)", "delta_h_kcal_per_mol": -26.9}
{"reaction": "CC#Cc1ccc(N)cc1 + nitric acid (O[N+](=O)[O-]) ⇌ CC#Cc1ccc(N)c([N+](=O)[O-])c1 + water (O)", "delta_h_kcal_per_mol": -32.0}
{"reaction": "C=CCC=CC(=O)CCc1ccccc1 + nitric acid (O[N+](=O)[O-]) ⇌ C=CCC=CC(=O)CCc1ccc([N+](=O)[O-])cc1 + water (O)", "delta_h_kcal_per_mol": -30.3}
{"reaction": "C=CCC=CC(=O)CCc1ccccc1 + hydrogen bromide (Br) ⇌ O=C(C=CCCCBr)CCc1ccccc1", "delta_h_kcal_per_mol": -16.5}
{"reaction": "C=CCC=CC(=O)CCc1ccccc1 + chlorine (ClCl) ⇌ C=CCC=CC(=O)CCc1ccccc1Cl + hydrogen chloride (Cl)", "delta_h_kcal_per_mol": -30.5}
{"reaction": "C=CCC=CC(=O)CCc1ccccc1 + chlorine (ClCl) ⇌ C=CCC=CC(=O)CCc1ccc(Cl)cc1 + hydrogen chloride (Cl)", "delta_h_kcal_per_mol": -28.9}
{"reaction": "C=CCC=CC(=O)CCc1ccccc1 + methane (C) ⇌ propene (C=CC) + CC=CC(=O)CCc1ccccc1", "delta_h_kcal_per_mol": 2.5}
{"reaction": "C=CCC=CC(=O)CCc1ccccc1 + bromine (BrBr) ⇌ O=C(C=CCC(Br)CBr)CCc1ccccc1", "delta_h_kcal_per_mol": -30.2}
{"reaction": "C=CCC=CC(=O)CCc1ccccc1 + hydroxylamine (NO) ⇌ C=CCC=CC(CCc1ccccc1)=NO + water (O)", "delta_h_kcal_per_mol": -10.1}
{"reaction": "C=CCC=CC(=O)CCc1ccccc1 + hydrogen chloride (Cl) ⇌ CC(Cl)CC=CC(=O)CCc1ccccc1", "delta_h_kcal_per_mol": -17.3}
{"reaction": "C=CCC(C#N)S(C)(=O)=O + water (O) ⇌ C=CCC(C(N)=O)S(C)(=O)=O", "delta_h_kcal_per_mol": -22.6}
{"reaction": "C=CCC(C#N)S(C)(=O)=O + chlorine (ClCl) ⇌ C=CCC(Cl)(C#N)S(C)(=O)=O + hydrogen chloride (Cl)", "delta_h_kcal_per_mol": -23.0}
{"reaction": "C=CCC(C#N)S(C)(=O)=O + methane (C) ⇌ C=CCCS(C)(=O)=O + acetonitrile (CC#N)", "delta_h_kcal_per_mol": -2.2}
{"reaction": "C=CCC(C#N)S(C)(=O)=O + hydrogen bromide (Br) ⇌ CC(Br)CC(C#N)S(C)(=O)=O", "delta_h_kcal_per_mol": -19.5}
{"reaction": "C=CCC(C#N)S(C)(=O)=O + chlorine (ClCl) ⇌ C=CC(Cl)C(C#N)S(C)(=O)=O + hydrogen chloride (Cl)", "delta_h_kcal_per_mol": -26.7}
{"reaction": "C=CCC(C#N)S(C)(=O)=O + 1,3-butadiene (C=CC=C) ⇌ CS(=O)(=O)C(C#N)CC1CC=CCC1", "delta_h_kcal_per_mol": -40.6}
{"reaction": "C=CCC(C#N)S(C)(=O)=O + hydrogen chloride (Cl) ⇌ CC(Cl)CC(C#N)S(C)(=O)=O", "delta_h_kcal_per_mol": -18.4}
{"reaction": "C=CCC(C#N)S(C)(=O)=O + water (O) ⇌ CC(O)CC(C#N)S(C)(=O)=O", "delta_h_kcal_per_mol": -13.5}
{"reaction": "CSc1csc(C#N)n1 + chlorine (ClCl) ⇌ N#Cc1nc(SCCl)cs1 + hydrogen chloride (Cl)", "delta_h_kcal_per_mol": -26.3}
{"reaction": "CSc1csc(C#N)n1 + water (O) ⇌ CSc1csc(C(N)=O)n1", "delta_h_kcal_per_mol": -25.4}
{"reaction": "CSc1csc(C#N)n1 + methane (C) ⇌ hydrogen cyanide (C#N) + CSc1csc(C)n1", "delta_h_kcal_per_mol": 1.7}
{"reaction": "CSc1csc(C#N)n1 + nitric acid (O[N+](=O)[O-]) ⇌ CSc1nc(C#N)sc1[N+](=O)[O-] + water (O)", "delta_h_kcal_per_mol": -23.3}
{"reaction": "CSc1csc(C#N)n1 + hydrogen peroxide (OO) ⇌ CS(=O)c1csc(C#N)n1 + water (O)", "delta_h_kcal_per_mol": -49.2}
{"reaction": "CSc1csc(C#N)n1 + chlorine (ClCl) ⇌ CSc1nc(C#N)sc1Cl + hydrogen chloride (Cl)", "delta_h_kcal_per_mol": -24.1}